## Calculated bond dissociation enthalpy by substituent (gas phase, 298.15 K, machine-learned potential, ±3 kJ/mol)

substituent  molecule                       product                                bond dissociation enthalpy (kJ/mol)
benzyl       O=[N+]([O-])c1cccnc1Cc1ccccc1  O=[N+]([O-])c1[c]ccnc1Cc1ccccc1 + [H]  480.7
carbamoyl    NC(=O)c1ncccc1[N+](=O)[O-]     NC(=O)c1ncc[c]c1[N+](=O)[O-] + [H]     480.3
phenyl       O=[N+]([O-])c1cccnc1-c1ccccc1  O=[N+]([O-])c1[c]ccnc1-c1ccccc1 + [H]  480.4
ethynyl      C#Cc1ncccc1[N+](=O)[O-]        C#Cc1ncc[c]c1[N+](=O)[O-] + [H]        482.6
fluoro       O=[N+]([O-])c1cccnc1F          O=[N+]([O-])c1[c]ccnc1F + [H]          484.7